Conformers of ClC[C@H]1C=CCC[C@@H]1C1CC1, calculated (gas phase, atoms numbered as in the SMILES, hydrogens last, machine-learned potential, ±0.004 eV)

conformer,shape,energy above the lowest (eV)
1,Cl1-C2-C3-C4 -64°; C7-C8-C9-C10 148°,0.000
2,Cl1-C2-C3-C4 -66°; C7-C8-C9-C10 21°,0.104
3,Cl1-C2-C3-C4 65°; C7-C8-C9-C10 21°,0.121
4,Cl1-C2-C3-C4 -59°; C7-C8-C9-C10 -64°,0.163
5,Cl1-C2-C3-C4 150°; C7-C8-C9-C10 30°,0.198